Computed conformers of CC(=O)N[C@H]1[C@@H](Br)CCC[C@H]1N[C@H]1CCCCS1 (gas phase, atoms numbered as in the SMILES, hydrogens last, from a machine-learned potential, ±0.1 kcal/mol)

conformer,shape,relative energy (kcal/mol)
1,C1-C2-N4-C5 -173°; C2-N4-C5-C6 67°; C10-C11-N12-C13 -68°; C11-N12-C13-C14 -46°; N4 on C5 equatorial; Br7 on C6 axial; N12 on C11 axial; N12 on C13 equatorial,0.00
2,C1-C2-N4-C5 176°; C2-N4-C5-C6 68°; C10-C11-N12-C13 -115°; C11-N12-C13-C14 171°,1.58
3,C1-C2-N4-C5 -176°; C2-N4-C5-C6 71°; C10-C11-N12-C13 -99°; C11-N12-C13-C14 -70°,4.08
4,C1-C2-N4-C5 -173°; C2-N4-C5-C6 69°; C10-C11-N12-C13 -83°; C11-N12-C13-C14 77°,5.90
5,C1-C2-N4-C5 173°; C2-N4-C5-C6 139°; C10-C11-N12-C13 -139°; C11-N12-C13-C14 87°,6.19